**Conformers of N#Cc1ccc([C@@H]2COC(=O)[C@H]2[C@@H]2CO2)cc1, calculated (gas phase, atoms numbered as in the SMILES, hydrogens last, from a machine-learned potential, ±0.1 kcal/mol)**

| conformer | shape | relative energy (kcal/mol) |
| --- | --- | --- |
| 1 | C5-C6-C7-C8 -116°; C10-C12-C13-C14 157° | 0.00 |
| 2 | C5-C6-C7-C8 128°; C10-C12-C13-C14 -78° | 0.51 |
| 3 | C5-C6-C7-C8 -123°; C10-C12-C13-C14 -93° | 0.78 |
| 4 | C5-C6-C7-C8 35°; C10-C12-C13-C14 -100° | 1.23 |
| 5 | C5-C6-C7-C8 64°; C10-C12-C13-C14 2° | 3.21 |